## Computed enthalpies of isomers (gas phase, 298.15 K, from a machine-learned potential, ±0.3 kcal/mol)

### C16H13N

isomer: ΔH relative to the lowest isomer listed (kcal/mol)
N#Cc1ccc(/C=C/Cc2ccccc2)cc1: 0.0
N#Cc1ccc(/C=C\Cc2ccccc2)cc1: 1.9

### C11H13NO2S

CS(=O)(=O)/C=C\C=C/c1ccc(N)cc1: 5.1
CS(=O)(=O)/C=C/C=C/c1ccc(N)cc1: 0.0
CS(=O)(=O)/C=C\C=C\c1ccc(N)cc1: 1.8
CS(=O)(=O)/C=C/C=C\c1ccc(N)cc1: 2.5